## Bonds broken and formed (computed, gas phase, 298.15 K, bond dissociation enthalpies in kcal/mol, machine-learned potential, ±0.7 kcal/mol)

CC(=O)Nc1cnc2cn(P(C)C[N+](=O)[O-])nc2n1 + Cl -> CP(C[N+](=O)[O-])n1cc2ncc(NC(=O)CCl)nc2n1 + [H][H]: ΔH 18.3 kcal/mol
  broken: C-H in CC(=O)Nc1cnc2cn(P(C)C[N+](=O)[O-])nc2n1 98.1, Cl-H in Cl 103.0
  formed: C-Cl in CP(C[N+](=O)[O-])n1cc2ncc(NC(=O)CCl)nc2n1 78.7, H-H in [H][H] 104.1